Conformers (computed, isolated molecules, atoms numbered as in the SMILES, hydrogens last, machine-learned potential, ±0.004 eV)

N[C@@H](Cc1ccccc1)C(=O)OCO:

conformer  shape                                                                                                                             relative energy (eV)
1          H15-N1-C2-C3 -67°; N1-C2-C3-C4 64°; C2-C3-C4-C5 -87°; N1-C2-C10-O11 -3°; C2-C10-O12-C13 179°; hydrogen bond O14-H···O11 2.20 Å    0.000
2          H15-N1-C2-C3 -64°; N1-C2-C3-C4 64°; C2-C3-C4-C5 89°; N1-C2-C10-O11 174°; C2-C10-O12-C13 -176°; hydrogen bond O14-H···O11 2.18 Å   0.020
3          H15-N1-C2-C3 44°; N1-C2-C3-C4 -61°; C2-C3-C4-C5 -74°; N1-C2-C10-O11 -31°; C2-C10-O12-C13 176°; hydrogen bond O14-H···O11 2.22 Å   0.043
4          H15-N1-C2-C3 50°; N1-C2-C3-C4 177°; C2-C3-C4-C5 -98°; N1-C2-C10-O11 -48°; C2-C10-O12-C13 172°; hydrogen bond O14-H···O11 2.21 Å   0.066
5          H15-N1-C2-C3 54°; N1-C2-C3-C4 -60°; C2-C3-C4-C5 102°; N1-C2-C10-O11 146°; C2-C10-O12-C13 -178°; hydrogen bond O14-H···O11 2.21 Å  0.078

C=CCOC(=S)CC(C)(C)C:

conformer  shape                                                                                    relative energy (eV)
1          C1-C2-C3-O4 125°; C2-C3-O4-C5 179°; C3-O4-C5-S6 2°; O4-C5-C7-C8 89°; C5-C7-C8-C9 -174°   0.000
2          C1-C2-C3-O4 -125°; C2-C3-O4-C5 180°; C3-O4-C5-S6 1°; O4-C5-C7-C8 84°; C5-C7-C8-C9 -179°  0.002
3          C1-C2-C3-O4 -2°; C2-C3-O4-C5 176°; C3-O4-C5-S6 1°; O4-C5-C7-C8 82°; C5-C7-C8-C9 -62°     0.002
4          C1-C2-C3-O4 -118°; C2-C3-O4-C5 -86°; C3-O4-C5-S6 2°; O4-C5-C7-C8 84°; C5-C7-C8-C9 -62°   0.026
5          C1-C2-C3-O4 120°; C2-C3-O4-C5 -87°; C3-O4-C5-S6 -5°; O4-C5-C7-C8 -86°; C5-C7-C8-C9 -63°  0.028

O=C(Nc1cc2ncnnc2cn1)[C@@H]1CCC[C@@H]2CCCC[C@H]2C1:

conformer  shape                                                                                              relative energy (eV)
1          O1-C2-N3-C4 3°; C2-N3-C4-C5 -1°; O1-C2-C14-C15 4°; C17 on C18 equatorial; C24 on C23 equatorial    0.000
2          O1-C2-N3-C4 1°; C2-N3-C4-C5 -5°; O1-C2-C14-C15 143°; C17 on C18 equatorial; C24 on C23 equatorial  0.065
3          O1-C2-N3-C4 -2°; C2-N3-C4-C5 3°; O1-C2-C14-C15 85°; C17 on C18 equatorial; C24 on C23 equatorial   0.119
4          O1-C2-N3-C4 1°; C2-N3-C4-C5 1°; O1-C2-C14-C15 -113°; C17 on C18 equatorial; C24 on C23 equatorial  0.140

O=C(Nc1cc2ncnnc2cn1)[C@@H]1CCC[C@H]2CCCC[C@@H]2C1:

conformer  shape                                                                                              relative energy (eV)
1          O1-C2-N3-C4 1°; C2-N3-C4-C5 0°; O1-C2-C14-C15 25°; C17 on C18 equatorial; C24 on C23 equatorial    0.000
2          O1-C2-N3-C4 4°; C2-N3-C4-C5 -3°; O1-C2-C14-C15 43°; C17 on C18 equatorial; C24 on C23 equatorial   0.016
3          O1-C2-N3-C4 0°; C2-N3-C4-C5 0°; O1-C2-C14-C15 69°; C17 on C18 equatorial; C24 on C23 equatorial    0.024
4          O1-C2-N3-C4 -5°; C2-N3-C4-C5 4°; O1-C2-C14-C15 89°; C17 on C18 equatorial; C24 on C23 equatorial   0.024
5          O1-C2-N3-C4 0°; C2-N3-C4-C5 0°; O1-C2-C14-C15 -148°; C17 on C18 equatorial; C24 on C23 equatorial  0.069

CS(=O)(=O)c1ccc(Cl)s1:

conformer  shape            relative energy (eV)
1          C1-S2-C5-C6 94°  0.000
2          C1-S2-C5-C6 0°   0.184

15
CS(=O)(=O)c1ccc(Cl)s1 conformer 1, 0.000 eV
C 1.763 1.664 -0.082
S 1.149 0.546 1.139
O 2.126 -0.480 1.327
O 0.663 1.325 2.238
C -0.233 -0.193 0.369
C -0.232 -1.370 -0.327
C -1.512 -1.686 -0.849
C -2.432 -0.727 -0.526
Cl -4.087 -0.724 -0.943
S -1.781 0.549 0.417
H 2.052 1.100 -0.963
H 0.994 2.396 -0.311
H 2.629 2.147 0.366
H 0.652 -1.978 -0.437
H -1.752 -2.568 -1.420

15
CS(=O)(=O)c1ccc(Cl)s1 conformer 2, 0.184 eV
C -0.603 0.036 -2.296
S -0.831 1.182 -0.975
O -2.233 1.292 -0.708
O -0.073 2.361 -1.262
C -0.080 0.370 0.390
C 0.528 -0.854 0.434
C 1.014 -1.172 1.730
C 0.755 -0.169 2.618
Cl 1.167 -0.136 4.274
S -0.074 1.161 1.916
H -1.124 -0.890 -2.072
H -1.058 0.525 -3.155
H 0.457 -0.116 -2.470
H 0.628 -1.508 -0.418
H 1.527 -2.082 1.994

C=Cn1cc(N(B(O)O)S(=O)(=O)c2nc[nH]n2)c(N)n1:

conformer  shape                                                                                                                                                          relative energy (eV)
1          C1-C2-N3-C4 -179°; C4-C5-N6-B7 121°; C5-N6-B7-O8 -166°; N6-B7-O8-H25 -3°; N6-B7-O9-H26 24°; hydrogen bond O8-H···O11 1.88 Å; hydrogen bond N19-H···N14 2.25 Å  0.000
2          C1-C2-N3-C4 -180°; C4-C5-N6-B7 120°; C5-N6-B7-O8 15°; N6-B7-O8-H25 21°; N6-B7-O9-H26 4°; hydrogen bond O9-H···O11 1.91 Å; hydrogen bond N19-H···N14 2.20 Å     0.008
3          C1-C2-N3-C4 -2°; C4-C5-N6-B7 -66°; C5-N6-B7-O8 -177°; N6-B7-O8-H25 7°; N6-B7-O9-H26 -177°; hydrogen bond O8-H···O11 1.87 Å                                     0.107
4          C1-C2-N3-C4 180°; C4-C5-N6-B7 93°; C5-N6-B7-O8 178°; N6-B7-O8-H25 -9°; N6-B7-O9-H26 -4°; hydrogen bond O8-H···O12 1.94 Å                                       0.163